## Bonds broken and formed, calculated (isolated molecules, 298.15 K, bond dissociation enthalpies in kJ/mol, ±2 kJ/mol)

C#CC(C)=Cc1ccc(C)cc1 + chlorine, ClCl → C#CC(=Cc1ccc(C)cc1)CCl + hydrogen chloride, Cl; broken C-H in C#CC(C)=Cc1ccc(C)cc1 358.5, Cl-Cl in chlorine, ClCl 242.0; formed C-Cl in C#CC(=Cc1ccc(C)cc1)CCl 281.4, H-Cl in hydrogen chloride, Cl 431.1; ΔH 600.5 - 712.5 = -112.0 kJ/mol